## Computed proton affinities (isolated molecules, 298.15 K, ±3 kJ/mol)

### CCOc1cc(C#N)[nH]c1F

ion formed	atom	proton affinity (kJ/mol)
CCOc1cc(C#[NH+])[nH]c1F	N	838
CC[OH+]c1cc(C#N)[nH]c1F	O	764

### CCOc1cc(C(=O)Oc2ccnc(S)c2)c(Br)[nH]1

ion formed	atom	proton affinity (kJ/mol)
CCOc1cc(C(=O)Oc2cc[nH+]c(S)c2)c(Br)[nH]1	N	955
CCOc1cc(C(=[OH+])Oc2ccnc(S)c2)c(Br)[nH]1	O	883
CCOc1cc(C(=O)Oc2ccnc([SH2+])c2)c(Br)[nH]1	S	810
CC[OH+]c1cc(C(=O)Oc2ccnc(S)c2)c(Br)[nH]1	O	744

### CCOc1cc(C(C)(C)C)c(N=Cc2ccccc2)nc1SC

ion formed	atom	proton affinity (kJ/mol)
CCOc1cc(C(C)(C)C)c([NH+]=Cc2ccccc2)nc1SC	N	981
CCOc1cc(C(C)(C)C)c(N=Cc2ccccc2)[nH+]c1SC	N	975
CCOc1cc(C(C)(C)C)c(N=Cc2ccccc2)nc1[SH+]C	S	876
CC[OH+]c1cc(C(C)(C)C)c(N=Cc2ccccc2)nc1SC	O	838

### CCOc1cc(C(C)(C)CC(F)F)ccn1

ion formed	atom	proton affinity (kJ/mol)
CCOc1cc(C(C)(C)CC(F)F)cc[nH+]1	N	959
CC[OH+]c1cc(C(C)(C)CC(F)F)ccn1	O	811

### CCOc1cc(C)c(C(=O)O)c(B(O)O)c1

ion formed	atom	proton affinity (kJ/mol)
CCOc1cc(C)c(C(O)=[OH+])c(B(O)O)c1	O	857
CC[OH+]c1cc(C)c(C(=O)O)c(B(O)O)c1	O	783

### CCOc1cc(CC)ncn1

ion formed	atom	proton affinity (kJ/mol)
CCOc1cc(CC)[nH+]cn1	N	950
CCOc1cc(CC)nc[nH+]1	N	926
CC[OH+]c1cc(CC)ncn1	O	772

### CCOc1cc(Cc2nnn[nH]2)on1

ion formed	atom	proton affinity (kJ/mol)
CCOc1cc(Cc2[nH]nn[nH+]2)on1	N	879
CCOc1cc(Cc2nnn[nH]2)o[nH+]1	N	878
CCOc1cc(Cc2n[nH+]n[nH]2)on1	N	877
CCOc1cc(Cc2nn[nH+][nH]2)on1	N	821
CC[OH+]c1cc(Cc2nnn[nH]2)on1	O	741

### CCOc1cc(Cl)[nH]n1

ion formed	atom	proton affinity (kJ/mol)
CC[OH+]c1cc(Cl)[nH]n1	O	779

### CCOc1cc(F)n[nH]1

ion formed	atom	proton affinity (kJ/mol)
CCOc1cc(F)[nH+][nH]1	N	894
CC[OH+]c1cc(F)n[nH]1	O	722

### CCOc1cc2c(C=O)c(C)oc2cc1NC(=O)c1ncco1

ion formed	atom	proton affinity (kJ/mol)
CCOc1cc2c(C=O)c(C)oc2cc1NC(=[OH+])c1ncco1	O	912
CCOc1cc2c(C=O)c(C)oc2cc1NC(=O)c1[nH+]cco1	N	908
CCOc1cc2c(C=[OH+])c(C)oc2cc1NC(=O)c1ncco1	O	891

### CCOc1cc2c(cc1OC(F)(F)F)CC(S)OC2

ion formed	atom	proton affinity (kJ/mol)
CCOc1cc2c(cc1OC(F)(F)F)CC([SH2+])OC2	S	820
CC[OH+]c1cc2c(cc1OC(F)(F)F)CC(S)OC2	O	800
CCOc1cc2c(cc1OC(F)(F)F)CC(S)[OH+]C2	O	798
CCOc1cc2c(cc1[OH+]C(F)(F)F)CC(S)OC2	O	744